Computed geometry and vibrations (gas phase, Å, at the energy minimum)

**CC(=O)c1cc(C(C)=O)c(F)o1, C8H7FO3**

Vibrational wavenumbers, cm⁻¹: 57, 61, 109, 115, 127, 145, 184, 202, 294, 322, 346, 415, 454, 531, 585, 606, 625, 636, 662, 696, 754, 891, 932, 972, 984, 1046, 1049, 1068, 1120, 1172, 1264, 1298, 1335, 1397, 1401, 1464, 1472, 1482, 1486, 1486, 1598, 1667, 1746, 1754, 3048, 3052, 3120, 3123, 3169, 3173, 3282
Zero-point energy: 3.718 eV
Entropy at 298.15 K (vibrations below 60 cm^-1 counted as 60): 450.0 J/(mol K)
Rotational constants (GHz): 1.893, 0.573, 0.442

19
C8H7FO3
O -0.345 1.094 -0.520
H 3.511 -1.052 2.622
H 2.513 0.424 2.638
H -3.578 1.076 -2.674
C 1.729 -1.199 1.481
C 2.881 -0.400 2.027
H -0.713 -2.117 0.073
F 1.478 1.814 0.517
C 0.744 -0.503 0.631
H -2.838 1.962 -1.315
H -1.879 1.612 -2.740
C 0.692 0.805 0.253
H 3.459 0.035 1.211
O -2.872 -1.120 -1.657
C -0.407 -1.088 0.009
C -2.670 1.225 -2.099
C -1.037 -0.101 -0.674
C -2.255 -0.088 -1.497
O 1.589 -2.381 1.714

**C=C(C)/C(C)=C/c1ccc(C(F)(F)F)cc1, C13H13F3**

Vibrational wavenumbers, cm⁻¹: 6, 39, 47, 61, 101, 132, 187, 194, 233, 249, 254, 307, 360, 382, 402, 412, 416, 451, 462, 512, 533, 555, 585, 607, 644, 664, 720, 745, 773, 791, 844, 859, 863, 894, 915, 944, 980, 994, 1006, 1036, 1041, 1059, 1070, 1091, 1126, 1158, 1175, 1205, 1205, 1248, 1305, 1336, 1347, 1359, 1386, 1414, 1430, 1439, 1450, 1493, 1495, 1504, 1514, 1555, 1617, 1656, 1667, 1679, 3037, 3040, 3100, 3101, 3132, 3152, 3161, 3174, 3183, 3194, 3209, 3214, 3250
Zero-point energy: 6.207 eV
Entropy at 298.15 K (vibrations below 60 cm^-1 counted as 60): 516.1 J/(mol K)
Rotational constants (GHz): 1.686, 0.192, 0.183

29
C13H13F3
C -0.540 -0.170 0.903
F 5.267 -1.129 -1.622
F 4.433 0.264 -3.033
H -4.736 1.212 1.992
H 1.613 -1.172 -3.105
C 1.921 -0.207 0.615
H 4.042 -0.259 0.298
H 2.010 0.049 1.662
H -4.058 1.759 0.370
C 1.697 -0.885 -2.066
C 2.952 -0.715 -1.492
H -3.553 -0.076 3.456
C -2.778 0.555 1.567
C 4.176 -0.859 -2.345
H -0.417 -0.864 -1.739
F 4.042 -1.838 -3.248
H -2.104 2.348 -0.419
C 0.556 -0.703 -1.298
C -1.656 0.529 0.609
C -3.915 1.214 1.290
H -2.572 0.906 -1.305
H -2.495 -1.261 2.689
H -0.471 -0.647 1.872
C 3.067 -0.378 -0.149
C -1.803 1.328 -0.656
H -0.872 1.372 -1.211
C -2.650 -0.196 2.863
H -1.806 0.167 3.451
C 0.649 -0.344 0.051

**C=C(C)/C(C)=C\c1ccc(C(F)(F)F)cc1, C13H13F3**

Vibrational wavenumbers, cm⁻¹: 6, 31, 52, 71, 94, 130, 170, 192, 203, 225, 236, 259, 285, 326, 400, 411, 422, 433, 446, 512, 564, 584, 593, 611, 642, 672, 716, 749, 764, 777, 841, 858, 860, 892, 918, 954, 981, 998, 1016, 1035, 1038, 1068, 1076, 1092, 1128, 1153, 1174, 1204, 1208, 1245, 1282, 1333, 1346, 1359, 1397, 1413, 1416, 1440, 1450, 1483, 1486, 1495, 1499, 1557, 1618, 1664, 1668, 1707, 3029, 3034, 3092, 3101, 3125, 3128, 3141, 3142, 3182, 3198, 3213, 3214, 3231
Zero-point energy: 6.184 eV
Entropy at 298.15 K (vibrations below 60 cm^-1 counted as 60): 522.0 J/(mol K)
Rotational constants (GHz): 1.282, 0.233, 0.215

29
C13H13F3
H -0.251 2.579 3.064
C 1.099 -0.066 -0.062
C -1.088 1.563 1.418
F 4.277 -2.668 -0.702
C -1.067 0.845 -0.987
H 2.931 -0.952 0.608
F 2.847 -4.048 0.116
C 3.056 -3.183 -0.890
H -0.921 -0.569 1.657
H -0.351 3.543 1.489
C -2.619 2.632 -0.281
C -0.537 2.620 2.022
H 0.874 -3.054 -2.499
C -1.530 1.634 -0.003
C 2.002 -2.120 -0.933
F 3.095 -3.902 -2.016
H -2.279 3.640 -0.038
H -2.923 2.608 -1.325
C 0.004 -0.159 -0.930
H -0.877 -1.316 -2.507
H -1.025 0.333 3.178
C -1.383 0.285 2.152
C 0.933 -2.222 -1.814
H -1.541 0.940 -1.959
H -2.459 0.104 2.166
H 1.182 0.781 0.603
H -3.489 2.434 0.347
C -0.049 -1.242 -1.814
C 2.087 -1.039 -0.060

**Cl[C@H]1C[C@@]2(Oc3coc(Oc4ccncc4)c3)CCCC[C@]2(Cl)O1, C17H17Cl2NO4**

Vibrational wavenumbers, cm⁻¹: 15, 19, 34, 56, 70, 82, 99, 144, 158, 180, 198, 205, 241, 252, 273, 297, 322, 349, 362, 374, 393, 404, 415, 427, 466, 490, 513, 532, 544, 571, 600, 636, 637, 655, 671, 686, 696, 727, 740, 766, 785, 803, 809, 830, 842, 854, 856, 857, 880, 914, 942, 958, 967, 971, 980, 1002, 1008, 1014, 1033, 1048, 1077, 1085, 1106, 1108, 1132, 1150, 1153, 1169, 1186, 1192, 1198, 1232, 1240, 1242, 1263, 1274, 1277, 1287, 1304, 1329, 1341, 1348, 1362, 1365, 1379, 1381, 1385, 1397, 1431, 1448, 1483, 1485, 1490, 1494, 1506, 1529, 1605, 1631, 1636, 1682, 3049, 3058, 3073, 3081, 3094, 3105, 3105, 3128, 3130, 3138, 3165, 3176, 3181, 3212, 3219, 3283, 3306
Zero-point energy: 8.712 eV
Entropy at 298.15 K (vibrations below 60 cm^-1 counted as 60): 612.6 J/(mol K)
Rotational constants (GHz): 0.438, 0.096, 0.084

41
C17H17Cl2NO4
H 0.703 -1.215 -3.212
H 1.955 1.096 -0.222
H 1.483 1.634 1.867
H -0.759 -2.287 0.028
N 1.689 -3.428 -5.562
H 2.579 -5.249 -5.214
C 2.171 -4.266 -3.357
O 1.628 -3.057 -1.418
C -1.157 1.206 4.117
H 0.569 2.935 2.614
C -2.295 1.155 3.090
H -1.176 2.175 4.615
O -0.760 0.348 0.939
C 1.182 -2.338 -4.986
H 0.319 -0.060 3.180
C -0.706 2.567 0.025
C 0.229 0.978 3.503
C 0.522 1.892 2.305
H -3.241 1.458 3.536
C 1.126 -2.125 -3.612
O -2.860 2.007 0.881
C 0.215 -0.261 0.229
C 1.197 -1.913 -0.856
Cl -2.892 3.948 -0.918
Cl -1.925 3.786 2.561
H 0.991 1.138 4.266
H -1.340 0.452 4.883
C -1.963 2.065 1.936
C -2.200 2.421 -0.301
H -2.408 1.682 -1.066
H -0.092 2.193 -0.788
H 0.795 -1.581 -5.656
C 2.170 -4.366 -4.740
O 2.031 -0.859 -0.925
C 1.413 0.172 -0.253
H 2.571 -5.049 -2.731
C -0.601 1.738 1.297
H -2.407 0.150 2.685
H -0.459 3.607 0.220
C 0.068 -1.631 -0.170
C 1.634 -3.119 -2.792

**O=C(Nc1cccnc1F)c1ccncn1, C10H7FN4O**

Vibrational wavenumbers, cm⁻¹: 36, 43, 82, 84, 153, 200, 209, 244, 319, 323, 371, 460, 471, 480, 508, 563, 581, 601, 673, 701, 719, 728, 768, 814, 816, 818, 878, 886, 920, 959, 987, 999, 1011, 1026, 1082, 1084, 1120, 1157, 1184, 1204, 1213, 1275, 1310, 1317, 1327, 1363, 1421, 1472, 1498, 1502, 1578, 1604, 1628, 1636, 1662, 1752, 3187, 3198, 3200, 3217, 3232, 3252, 3552
Zero-point energy: 4.504 eV
Entropy at 298.15 K (vibrations below 60 cm^-1 counted as 60): 465.3 J/(mol K)
Rotational constants (GHz): 1.496, 0.273, 0.231

23
C10H7FN4O
C -1.369 -0.641 -1.351
N 0.292 0.316 0.067
C -0.589 -0.706 -0.064
C 2.196 0.139 3.248
H -3.751 -2.193 -3.131
H 0.652 -1.113 2.387
H -1.620 1.211 -3.992
C 1.271 -0.239 2.275
N 2.865 2.034 1.955
N -2.757 -0.478 -3.684
C -1.823 0.396 -3.311
C -2.994 -1.479 -2.834
H -2.498 -2.418 -0.937
F 1.895 2.425 -0.035
C 2.966 1.270 3.055
C 1.158 0.545 1.134
N -1.113 0.369 -2.185
O -0.771 -1.602 0.739
H 2.309 -0.448 4.146
C 1.998 1.664 1.064
H 3.692 1.590 3.789
H 0.309 0.970 -0.705
C -2.316 -1.612 -1.631

**C#CCCC(=O)O/N=C\N, C6H8N2O2**

Vibrational wavenumbers, cm⁻¹: 36, 72, 83, 112, 132, 176, 250, 271, 292, 334, 467, 471, 545, 550, 561, 617, 644, 650, 742, 785, 873, 948, 965, 992, 1041, 1080, 1102, 1185, 1196, 1290, 1315, 1326, 1349, 1411, 1458, 1485, 1625, 1737, 1819, 2178, 3068, 3083, 3105, 3127, 3217, 3466, 3618, 3751
Zero-point energy: 3.757 eV
Entropy at 298.15 K (vibrations below 60 cm^-1 counted as 60): 433.7 J/(mol K)
Rotational constants (GHz): 3.170, 0.570, 0.486

18
C6H8N2O2
N 0.672 -1.436 0.825
C -0.663 1.990 -1.116
H 0.510 1.080 0.471
H 1.998 4.403 -2.110
H -0.989 -3.297 1.595
H 0.256 -4.334 2.169
H 1.925 -2.757 1.648
C -0.053 0.782 -0.413
C 1.239 3.718 -1.829
H -1.221 1.665 -1.993
O -2.299 -0.038 -0.204
H -1.383 2.476 -0.459
C -1.126 -0.187 -0.005
N -0.039 -3.417 1.899
H 0.663 0.270 -1.054
C 0.368 2.946 -1.513
O -0.743 -1.323 0.643
C 0.886 -2.540 1.446